Electron affinities of radicals (calculated, isolated molecules, 298.15 K, from a machine-learned potential, ±2 kJ/mol)

{"radical": "CCC1COC([O])C1", "anion": "CCC1COC([O-])C1", "electron_affinity_kj_per_mol": 221}
{"radical": "[CH2]C(=O)OC1CC(CC)CO1", "anion": "[CH2-]C(=O)OC1CC(CC)CO1", "electron_affinity_kj_per_mol": 184}